Calculated vibrations (isolated molecules, harmonic)

C=C[C@H](N/C=C/c1ccccc1)OC(C)=O, C13H15NO2

Vibrational wavenumbers, cm⁻¹: 21, 25, 56, 70, 81, 91, 109, 136, 165, 196, 219, 271, 306, 345, 355, 402, 410, 440, 507, 541, 585, 608, 616, 628, 666, 704, 726, 762, 778, 843, 854, 863, 913, 923, 932, 964, 973, 984, 984, 1000, 1016, 1021, 1033, 1050, 1062, 1073, 1099, 1146, 1172, 1201, 1214, 1255, 1291, 1300, 1316, 1330, 1340, 1353, 1361, 1410, 1428, 1448, 1479, 1481, 1488, 1515, 1537, 1624, 1650, 1699, 1713, 1785, 3064, 3092, 3143, 3143, 3156, 3171, 3176, 3181, 3185, 3187, 3194, 3200, 3207, 3252, 3577
Zero-point energy: 159.9 kcal/mol
Entropy at 298.15 K (vibrations below 60 cm^-1 counted as 60): 534.8 J/(mol K)
Rotational constants (GHz): 0.833, 0.264, 0.226

C=C[C@H](N/C=C\c1ccccc1)OC(C)=O, C13H15NO2

Vibrational wavenumbers, cm⁻¹: 32, 39, 52, 59, 87, 97, 116, 132, 167, 193, 204, 263, 322, 347, 394, 412, 436, 484, 524, 558, 583, 613, 626, 656, 672, 701, 717, 735, 775, 805, 828, 868, 913, 922, 941, 964, 968, 983, 995, 1010, 1016, 1020, 1032, 1050, 1063, 1074, 1101, 1109, 1172, 1203, 1205, 1230, 1270, 1306, 1316, 1325, 1345, 1360, 1410, 1418, 1428, 1450, 1475, 1480, 1487, 1513, 1540, 1622, 1650, 1698, 1707, 1781, 3065, 3092, 3142, 3156, 3173, 3176, 3178, 3181, 3185, 3187, 3195, 3206, 3207, 3252, 3618
Zero-point energy: 160.2 kcal/mol
Entropy at 298.15 K (vibrations below 60 cm^-1 counted as 60): 531.8 J/(mol K)
Rotational constants (GHz): 0.828, 0.319, 0.256

O=C(Cc1ccco1)OO, C6H6O4

Vibrational wavenumbers, cm⁻¹: 20, 47, 83, 210, 258, 321, 328, 417, 472, 607, 610, 642, 712, 751, 794, 831, 881, 897, 902, 931, 968, 981, 1032, 1104, 1168, 1187, 1226, 1260, 1291, 1384, 1428, 1457, 1502, 1551, 1654, 1805, 3073, 3126, 3260, 3271, 3296, 3518
Zero-point energy: 73.3 kcal/mol
Entropy at 298.15 K (vibrations below 60 cm^-1 counted as 60): 394.8 J/(mol K)
Rotational constants (GHz): 4.003, 0.686, 0.672

NCn1cc(C(F)(F)F)nn1, C4H5F3N4

Vibrational wavenumbers, cm⁻¹: 29, 43, 99, 148, 165, 278, 328, 389, 398, 438, 470, 567, 591, 672, 710, 745, 763, 832, 858, 902, 1007, 1060, 1113, 1158, 1159, 1190, 1207, 1236, 1277, 1336, 1402, 1404, 1418, 1484, 1505, 1617, 1677, 3099, 3160, 3291, 3526, 3616
Zero-point energy: 69.1 kcal/mol
Entropy at 298.15 K (vibrations below 60 cm^-1 counted as 60): 412.7 J/(mol K)
Rotational constants (GHz): 2.833, 0.582, 0.550